Bond strengths (calculated, isolated molecules, 298.15 K, machine-learned potential, ±2 kJ/mol)

CC(C)CCC(C)C(C)C

bond	radicals formed	bond dissociation enthalpy (kJ/mol)
C-C	[CH3] + C[CH]CCC(C)C(C)C	369.0
C-C	C[CH]C + [CH2]CC(C)C(C)C	364.5
C-C	[CH2]C(C)C + [CH2]C(C)C(C)C	368.3
C-C	[CH2]CC(C)C + C[CH]C(C)C	359.8
C-C	CC(C)[CH]CCC(C)C + [CH3]	365.6
C-C	C[CH]CCC(C)C + C[CH]C	352.8
C-C	C[CH]C(C)CCC(C)C + [CH3]	363.3
C-H	[CH2]C(C)CCC(C)C(C)C + [H]	425.7
C-H	C[C](C)CCC(C)C(C)C + [H]	405.2
C-H	CC(C)[CH]CC(C)C(C)C + [H]	413.6
C-H	CC(C)C[CH]C(C)C(C)C + [H]	409.3
C-H	C[C](CCC(C)C)C(C)C + [H]	404.1
C-H	[CH2]C(CCC(C)C)C(C)C + [H]	423.2
C-H	C[C](C)C(C)CCC(C)C + [H]	400.3
C-H	[CH2]C(C)C(C)CCC(C)C + [H]	423.4

CC(C)CCC(C)C(F)(F)F

bond	radicals formed	bond dissociation enthalpy (kJ/mol)
C-C	[CH3] + C[CH]CCC(C)C(F)(F)F	368.3
C-C	C[CH]C + [CH2]CC(C)C(F)(F)F	364.2
C-C	[CH2]C(C)C + [CH2]C(C)C(F)(F)F	374.4
C-C	[CH2]CC(C)C + C[CH]C(F)(F)F	375.6
C-C	CC(C)CC[CH]C(F)(F)F + [CH3]	379.9
C-C	C[CH]CCC(C)C + F[C](F)F	418.5
C-F	CC(C)CCC(C)[C](F)F + [F]	533.6
C-H	[CH2]C(C)CCC(C)C(F)(F)F + [H]	426.0
C-H	C[C](C)CCC(C)C(F)(F)F + [H]	403.3
C-H	CC(C)[CH]CC(C)C(F)(F)F + [H]	413.1
C-H	CC(C)C[CH]C(C)C(F)(F)F + [H]	414.8
C-H	C[C](CCC(C)C)C(F)(F)F + [H]	413.1
C-H	[CH2]C(CCC(C)C)C(F)(F)F + [H]	428.7